A relaxed molecule, calculated positions (Å). Atoms in the order of the SMILES, hydrogens last

CC(=O)CCC(=N)OCF

Angles: C1–C2–O3 122°, C1–C2–C4 116°, O3–C2–C4 122°, C2–C4–C5 113°, C4–C5–C6 110°, C5–C6–N7 129°, C5–C6–O8 110°, N7–C6–O8 121°, C6–O8–C9 116°, O8–C9–F10 109°

atom x y z
C1 2.74 1.11 0.08
C2 1.52 0.66 0.83
O3 0.97 1.37 1.64
C4 1.02 -0.74 0.52
C5 -0.38 -1.00 1.07
C6 -1.40 -0.27 0.24
N7 -1.94 0.85 0.44
O8 -1.68 -1.00 -0.89
C9 -2.45 -0.37 -1.86
F10 -1.63 0.41 -2.64
H11 3.11 2.05 0.49
H12 3.52 0.35 0.11
H13 2.47 1.26 -0.97
H14 1.06 -0.91 -0.56
H15 1.74 -1.43 0.97
H16 -0.59 -2.06 1.03
H17 -0.44 -0.65 2.10
H18 -1.58 1.25 1.31
H19 -3.20 0.27 -1.41
H20 -2.86 -1.15 -2.49